**Reaction energies, computed (isolated molecules, 298.15 K, ±0.7 kcal/mol)**

| reaction | type | ΔH (kcal/mol) | Gibbs energy of reaction (kcal/mol) | log10 K |
| --- | --- | --- | --- | --- |
| Cc1coc(C(F)(F)F)n1 + O[N+](=O)[O-] -> Cc1nc(C(F)(F)F)oc1[N+](=O)[O-] + O | nitration of the aromatic ring with nitric acid | -21.1 | -20.1 | 14.7 |
| Cc1coc(C(F)(F)F)n1 + C -> Cc1coc(C)n1 + FC(F)F | exchange of groups with methane | -4.2 | -6.1 | 4.5 |
| Cc1coc(C(F)(F)F)n1 + ClCl -> FC(F)(F)c1nc(CCl)co1 + Cl | chlorination of a saturated carbon | -24.5 | -24.0 | 17.6 |
| BrC1CC(c2ccccc2)CO1 + ClCl -> ClC1(c2ccccc2)COC(Br)C1 + Cl | chlorination of a saturated carbon | -27.4 | -26.5 | 19.4 |
| BrC1CC(c2ccccc2)CO1 + O[N+](=O)[O-] -> O=[N+]([O-])c1ccccc1C1COC(Br)C1 + O | nitration of the aromatic ring with nitric acid | -27.3 | -25.2 | 18.5 |
| BrC1CC(c2ccccc2)CO1 + ClCl -> Clc1ccccc1C1COC(Br)C1 + Cl | chlorination of the aromatic ring | -28.7 | -27.8 | 20.4 |
| BrC1CC(c2ccccc2)CO1 + ClCl -> ClC1C(Br)OCC1c1ccccc1 + Cl | chlorination of a saturated carbon | -28.3 | -27.3 | 20.0 |
| CC(=O)NC1C(=O)NC1N + O -> CC(=O)O + NC1NC(=O)C1N | hydrolysis of the C(=O)-N bond | 5.6 | 4.3 | -3.1 |
| CC(=O)NC1C(=O)NC1N + ClCl -> CC(=O)NC1C(=O)NC1(N)Cl + Cl | chlorination of a saturated carbon | -32.6 | -31.7 | 23.3 |
| CC(=O)NC1C(=O)NC1N + ClCl -> NC1NC(=O)C1NC(=O)CCl + Cl | chlorination of a saturated carbon | -26.0 | -24.9 | 18.2 |
| CC(=O)NC1C(=O)NC1N + C -> CC + NC1NC(=O)C1NC=O | exchange of groups with methane | 9.3 | 9.1 | -6.7 |